**Torsional profiles, computed (isolated molecules, the rest relaxed at each angle, atoms numbered as in the SMILES, hydrogens last, from a machine-learned potential, ±0.004 eV)**

O=C1NC(=O)[C@@H](c2ccncc2)N1:

C4-C6-C7-C8 angle (degrees)  torsional energy (eV)
-120                         0.032
-60                          0.012
0                            0.087
60                           0.032
120                          0.012
180                          0.087

CC(C)[C@@H]1COC(=O)C1:

C1-C2-C4-C5 angle (degrees)  torsional energy (eV)
-120                         0.208
-60                          0.000
0                            0.234
60                           0.077
120                          0.296
180                          0.074

C=C(C)c1ccnc(O)c1:

C1-C2-C4-C5 angle (degrees)  torsional energy (eV)
-120                         0.045
-60                          0.050
0                            0.004
60                           0.050
120                          0.045
180                          0.023

CS[C@H]1CC[C@@H](C(F)(F)F)CC1:

C1-S2-C3-C4 angle (degrees)  torsional energy (eV)
-120                         0.186
-60                          0.032
0                            0.192
60                           0.011
120                          0.101
180                          0.019

C/N=C/CBr:

N2-C3-C4-Br5 angle (degrees)  torsional energy (eV)
-120                          0.000
-60                           0.144
0                             0.120
60                            0.144
120                           0.000
180                           0.085